Calculated conformers (gas phase, atoms numbered as in the SMILES, hydrogens last, from a machine-learned potential, ±0.1 kcal/mol):

N#CCCC(=O)/N=C\C1CCC1:

conformer,shape,energy above the lowest (kcal/mol)
1,C2-C3-C4-C5 -69°; C3-C4-C5-O6 -35°; C4-C5-N7-C8 -108°; N7-C8-C9-C10 -139°,0.00
2,C2-C3-C4-C5 66°; C3-C4-C5-O6 -178°; C4-C5-N7-C8 -123°; N7-C8-C9-C10 22°,1.03
3,C2-C3-C4-C5 -68°; C3-C4-C5-O6 -36°; C4-C5-N7-C8 -109°; N7-C8-C9-C10 122°,1.16
4,C2-C3-C4-C5 -179°; C3-C4-C5-O6 -10°; C4-C5-N7-C8 -120°; N7-C8-C9-C10 28°,1.30
5,C2-C3-C4-C5 -180°; C3-C4-C5-O6 -12°; C4-C5-N7-C8 -124°; N7-C8-C9-C10 54°,2.86

CC(=O)NCCc1ccccc1:

conformer,shape,energy above the lowest (kcal/mol)
1,C1-C2-N4-C5 -173°; C2-N4-C5-C6 76°; N4-C5-C6-C7 59°; C5-C6-C7-C8 80°,0.00
2,C1-C2-N4-C5 176°; C2-N4-C5-C6 -80°; N4-C5-C6-C7 -60°; C5-C6-C7-C8 -79°,0.04
3,C1-C2-N4-C5 -177°; C2-N4-C5-C6 78°; N4-C5-C6-C7 -175°; C5-C6-C7-C8 -97°,0.79
4,C1-C2-N4-C5 -174°; C2-N4-C5-C6 -158°; N4-C5-C6-C7 -59°; C5-C6-C7-C8 -70°,0.86

N#Cn1nnnc1NC(=O)c1nnsn1:

conformer,shape,energy above the lowest (kcal/mol)
1,N6-C7-N8-C9 -137°; C7-N8-C9-O10 -8°; N8-C9-C11-N12 -6°,0.00
2,N6-C7-N8-C9 137°; C7-N8-C9-O10 9°; N8-C9-C11-N12 -175°,1.04
3,N6-C7-N8-C9 -1°; C7-N8-C9-O10 0°; N8-C9-C11-N12 0°,2.62
4,N6-C7-N8-C9 0°; C7-N8-C9-O10 0°; N8-C9-C11-N12 -180°,3.56
5,N6-C7-N8-C9 12°; C7-N8-C9-O10 -160°; N8-C9-C11-N12 51°,4.67